Calculated electron affinities of radicals (gas phase, 298.15 K, from a machine-learned potential, ±0.5 kcal/mol)

| radical | anion | electron affinity (kcal/mol) |
| --- | --- | --- |
| CC(=O)CNC(=O)[C](N)C1CCC1 | CC(=O)CNC(=O)[C-](N)C1CCC1 | 29.7 |
| CC(=O)[CH]NC(=O)C(N)C1CCC1 | CC(=O)[CH-]NC(=O)C(N)C1CCC1 | 43.3 |
| C#CC1C[C](CO)C(=O)O1 | C#CC1C[C-](CO)C(=O)O1 | 50.3 |
| [CH2]C(=O)OCOC(=O)CBr | [CH2-]C(=O)OCOC(=O)CBr | 53.2 |
| CC(=O)Oc1cccnc1[NH] | CC(=O)Oc1cccnc1[NH-] | 54.5 |
| CC(=O)OCOC(=O)[CH]Br | CC(=O)OCOC(=O)[CH-]Br | 54.6 |
| [CH2]C(=O)Oc1cccnc1N | [CH2-]C(=O)Oc1cccnc1N | 55.3 |
| [CH2]C(=O)CNC(=O)C(N)C1CCC1 | [CH2-]C(=O)CNC(=O)C(N)C1CCC1 | 55.6 |
| C=C([O])COC=CB(O)O | C=C([O-])COC=CB(O)O | 57.8 |
| C#CC1CC(C[O])C(=O)O1 | C#CC1CC(C[O-])C(=O)O1 | 60.7 |
| CC(=O)C[N]C(=O)C(N)C1CCC1 | CC(=O)C[N-]C(=O)C(N)C1CCC1 | 74.4 |
| C=C(O)COC=CB([O])O | C=C(O)COC=CB([O-])O | 74.8 |
| [C]#CC1CC(CO)C(=O)O1 | [C-]#CC1CC(CO)C(=O)O1 | 85.2 |